**Proton affinities, computed (gas phase, 298.15 K, ±2 kJ/mol)**

CSc1ncc(N(C)C)cn1

ion formed: atom | proton affinity (kJ/mol)
CSc1ncc(N(C)C)c[nH+]1: N | 950.9
CSc1ncc([NH+](C)C)cn1: N | 906.6
C[SH+]c1ncc(N(C)C)cn1: S | 864.0

CSc1ncc(N)cn1

CSc1ncc(N)c[nH+]1: N | 932.8
C[SH+]c1ncc(N)cn1: S | 849.1
CSc1ncc([NH3+])cn1: N | 842.4

CSc1ncc(OC(C)=O)cn1

CSc1ncc(OC(C)=O)c[nH+]1: N | 919.2
C[SH+]c1ncc(OC(C)=O)cn1: S | 826.5
CSc1ncc(OC(C)=[OH+])cn1: O | 801.2

CSc1ncc(S(C)(=O)=O)cn1

CSc1ncc(S(C)(=O)=O)c[nH+]1: N | 883.9
CSc1ncc(S(C)(=O)=[OH+])cn1: O | 805.8
C[SH+]c1ncc(S(C)(=O)=O)cn1: S | 789.0